A relaxed molecule, computed positions (Å). Atoms in the order of the SMILES, hydrogens last

atom	x (Å)	y (Å)	z (Å)
C1	1.74	-1.76	0.98
C2	1.69	-0.38	0.34
C3	0.29	0.25	0.38
C4	-0.74	-0.54	-0.40
C5	-2.12	0.06	-0.24
N6	-2.89	0.09	-1.36
O7	-2.53	0.44	0.85
C8	0.37	1.65	-0.18
O9	-0.09	2.00	-1.24
O10	1.04	2.49	0.63
H11	1.16	-2.49	0.42
H12	1.34	-1.73	2.00
H13	2.77	-2.12	1.03
H14	2.38	0.28	0.86
H15	2.03	-0.44	-0.70
H16	-0.03	0.34	1.42
H17	-0.46	-0.61	-1.44
H18	-0.80	-1.56	0.01
H19	-3.75	0.61	-1.29
H20	-2.43	0.09	-2.25
H21	1.04	3.35	0.19

SMILES: CC[C@H](CC(N)=O)C(=O)O